**Calculated bond dissociation enthalpies (isolated molecules, 298.15 K, machine-learned potential, ±0.02 eV)**

COc1ccc(CP)cc1

bond: radicals formed, bond dissociation enthalpy (eV)
C-O: methyl radical ([CH3]) + [O]c1ccc(CP)cc1, 2.728
C-O: methoxy radical (C[O]) + PCc1cc[c]cc1, 4.408
C-C: COc1cc[c]cc1 + [CH2]P, 4.325
C-P: [CH2]c1ccc(OC)cc1 + [PH2], 2.544
C-H: [CH2]Oc1ccc(CP)cc1 + hydrogen atom ([H]), 4.226
C-H: COc1[c]cc(CP)cc1 + hydrogen atom ([H]), 4.877
C-H: COc1c[c]c(CP)cc1 + hydrogen atom ([H]), 4.880
C-H: COc1ccc([CH]P)cc1 + hydrogen atom ([H]), 3.743
P-H: COc1ccc(C[PH])cc1 + hydrogen atom ([H]), 3.530

COC1CCN(C=O)C1

C-O: methyl radical ([CH3]) + [O]C1CCN(C=O)C1, 3.663
C-O: methoxy radical (C[O]) + O=CN1C[CH]CC1, 3.731
C-N: COC1CC[N]C1 + formyl radical ([CH]=O), 4.039
C-H: [CH2]OC1CCN(C=O)C1 + hydrogen atom ([H]), 4.166
C-H: CO[C]1CCN(C=O)C1 + hydrogen atom ([H]), 4.170
C-H: COC1[CH]CN(C=O)C1 + hydrogen atom ([H]), 4.366
C-H: COC1C[CH]N(C=O)C1 + hydrogen atom ([H]), 3.997
C-H: COC1CCN([C]=O)C1 + hydrogen atom ([H]), 4.074
C-H: COC1[CH]N(C=O)CC1 + hydrogen atom ([H]), 3.945